Distorted molecules, computed positions (Å) and forces (eV/Å, ±0.009). Atoms in the order of the SMILES, hydrogens last

# CP(C)/C(=C/C(F)(F)F)C1CC1

Energy above the relaxed shape: 0.351 eV

atom x y z Fx Fy Fz
C1 -2.586 1.189 0.294 -1.244 -0.350 0.609
P2 -0.963 1.387 -0.453 0.369 0.076 -0.497
C3 -1.309 0.694 -2.153 1.298 -0.941 1.723
C4 -0.012 -0.002 0.255 -0.648 -0.947 0.761
C5 -0.420 -0.705 1.348 -0.562 1.967 -0.691
C6 0.332 -1.746 2.068 -0.899 -1.571 -2.165
F7 0.886 -2.624 1.195 0.062 -0.136 -0.035
F8 1.303 -1.333 2.806 1.100 0.745 1.541
F9 -0.535 -2.471 2.787 0.105 0.020 0.663
C10 1.229 -0.357 -0.457 1.191 0.266 -0.421
C11 2.594 -0.085 0.172 0.639 -2.381 -2.067
C12 2.147 0.712 -1.010 -0.001 0.079 -0.068
H13 -3.307 1.870 -0.188 0.354 -0.292 0.001
H14 -2.988 0.148 0.238 0.307 0.724 0.007
H15 -2.570 1.504 1.348 0.077 -0.187 -0.251
H16 -1.886 1.389 -2.684 -0.919 0.793 -0.792
H17 -1.778 -0.286 -2.025 -0.077 0.205 -0.342
H18 -0.331 0.588 -2.617 -0.067 -0.099 -0.251
H19 -1.358 -0.435 1.825 0.146 -0.144 -0.019
H20 1.190 -1.244 -1.084 -0.155 0.057 0.280
H21 3.366 -0.891 -0.016 -0.991 1.176 0.462
H22 2.591 0.358 1.112 0.116 0.709 1.381
H23 1.894 1.735 -0.790 -0.094 0.157 -0.171
H24 2.608 0.534 -1.981 -0.106 0.075 0.345

# COC[C@H](O)CC=O

Energy above the relaxed shape: 2.637 eV

atom x y z Fx Fy Fz
C1 1.100 -2.367 1.323 -5.323 -0.868 2.613
O2 0.143 -1.292 0.857 0.411 -4.122 5.004
C3 0.736 -0.842 -0.186 -0.541 6.308 -5.251
C4 -0.262 0.349 -0.778 -0.895 -4.255 -1.153
O5 0.279 0.764 -2.076 0.088 -0.059 2.456
C6 -0.594 1.314 0.312 3.258 5.399 -6.096
C7 -1.453 2.518 -0.195 -2.986 -5.793 -5.214
O8 -2.132 2.379 -1.309 3.210 1.386 4.155
H9 2.002 -2.002 1.677 1.824 1.031 -0.007
H10 0.564 -2.806 2.281 1.032 0.687 -1.953
H11 1.128 -3.147 0.580 0.360 -0.011 -0.298
H12 0.772 -1.523 -1.013 0.789 -0.570 -0.534
H13 1.635 -0.241 0.025 0.502 -0.739 -0.255
H14 -1.229 -0.226 -1.016 1.158 0.718 0.287
H15 -0.380 1.361 -2.407 -0.522 0.501 -0.430
H16 -0.941 0.946 1.147 -1.917 -2.130 4.230
H17 0.358 1.841 0.487 0.138 -0.182 0.730
H18 -1.786 3.149 0.531 -0.586 2.700 1.716